# Calculated bond dissociation enthalpy by substituent (isolated molecules, 298.15 K, machine-learned potential, ±0.6 kcal/mol)

substituent: molecule | product | bond dissociation enthalpy (kcal/mol)
benzyl: NC(CC=O)CCc1ccccc1 | [CH2]C(N)CCc1ccccc1 + [CH]=O | 84.8
amino: NCC(N)CC=O | [CH2]C(N)CN + [CH]=O | 85.2
chloro: NC(CCl)CC=O | [CH2]C(N)CCl + [CH]=O | 84.4
cyclopropyl: NC(CC=O)CC1CC1 | [CH2]C(N)CC1CC1 + [CH]=O | 85.0
isopropyl: CC(C)CC(N)CC=O | [CH2]C(N)CC(C)C + [CH]=O | 84.6
aminomethyl: NCCC(N)CC=O | [CH2]C(N)CCN + [CH]=O | 84.1
acetyl: CC(=O)CC(N)CC=O | [CH2]C(N)CC(C)=O + [CH]=O | 83.9
H: CC(N)CC=O | [CH2]C(C)N + [CH]=O | 85.5

acetoxy: CC(=O)OCNC(=O)OCO | CC(=O)OCNC([O])=O + [CH2]O | 94.5
nitro: O=C(NC[N+](=O)[O-])OCO | [O]C(=O)NC[N+](=O)[O-] + [CH2]O | 96.2
acetamido: CC(=O)NCNC(=O)OCO | CC(=O)NCNC([O])=O + [CH2]O | 94.4
chloro: O=C(NCCl)OCO | [O]C(=O)NCCl + [CH2]O | 95.1
vinyl: C=CCNC(=O)OCO | C=CCNC([O])=O + [CH2]O | 94.1
dimethylamino: CN(C)CNC(=O)OCO | CN(C)CNC([O])=O + [CH2]O | 93.3
trifluoromethyl: O=C(NCC(F)(F)F)OCO | [O]C(=O)NCC(F)(F)F + [CH2]O | 95.1
hydroxymethyl: O=C(NCCO)OCO | [O]C(=O)NCCO + [CH2]O | 93.8
methoxy: COCNC(=O)OCO | COCNC([O])=O + [CH2]O | 94.2
carbamoyl: NC(=O)CNC(=O)OCO | NC(=O)CNC([O])=O + [CH2]O | 94.1
amino: NCNC(=O)OCO | NCNC([O])=O + [CH2]O | 94.3
H: CNC(=O)OCO | CNC([O])=O + [CH2]O | 93.9
aminomethyl: NCCNC(=O)OCO | NCCNC([O])=O + [CH2]O | 93.4
methyl: CCNC(=O)OCO | CCNC([O])=O + [CH2]O | 93.9
cyclopropyl: O=C(NCC1CC1)OCO | [O]C(=O)NCC1CC1 + [CH2]O | 93.6
fluoro: O=C(NCF)OCO | [O]C(=O)NCF + [CH2]O | 94.9
hydroxy: O=C(NCO)OCO | [O]C(=O)NCO + [CH2]O | 95.0
mercapto: O=C(NCS)OCO | [O]C(=O)NCS + [CH2]O | 94.9
cyano: N#CCNC(=O)OCO | N#CCNC([O])=O + [CH2]O | 95.6
benzyl: O=C(NCCc1ccccc1)OCO | [O]C(=O)NCCc1ccccc1 + [CH2]O | 94.0

carbamoyl: NC(=O)CNC(=O)C(N)Oc1ccccc1 | N[C](Oc1ccccc1)C(=O)NCC(N)=O + [H] | 83.2
isopropenyl: C=C(C)CNC(=O)C(N)Oc1ccccc1 | C=C(C)CNC(=O)[C](N)Oc1ccccc1 + [H] | 83.4
H: CNC(=O)C(N)Oc1ccccc1 | CNC(=O)[C](N)Oc1ccccc1 + [H] | 84.1
cyclobutyl: NC(Oc1ccccc1)C(=O)NCC1CCC1 | N[C](Oc1ccccc1)C(=O)NCC1CCC1 + [H] | 85.3
acetamido: CC(=O)NCNC(=O)C(N)Oc1ccccc1 | CC(=O)NCNC(=O)[C](N)Oc1ccccc1 + [H] | 82.5
methyl: CCNC(=O)C(N)Oc1ccccc1 | CCNC(=O)[C](N)Oc1ccccc1 + [H] | 83.8